Relaxed molecules: computed positions (bohr); atoms in no particular order

| atom | x (bohr) | y (bohr) | z (bohr) |
| --- | --- | --- | --- |
| O1 | -3.227 | 6.540 | 2.404 |
| H2 | 2.284 | -0.188 | -5.903 |
| C3 | 1.951 | -0.933 | -4.028 |
| H4 | 7.530 | -3.335 | -2.943 |
| C5 | -0.337 | -0.466 | -2.831 |
| C6 | -3.820 | 1.626 | 2.156 |
| H7 | 0.699 | -3.627 | 2.601 |
| S8 | -1.834 | 4.265 | 1.545 |
| H9 | -3.800 | -2.486 | 2.166 |
| N10 | 6.071 | -2.940 | -4.100 |
| H11 | -7.264 | 0.057 | 0.351 |
| C12 | 0.456 | 3.564 | 3.947 |
| H13 | 1.412 | 1.806 | 3.469 |
| C14 | -0.834 | -1.406 | -0.422 |
| H15 | -5.085 | 1.602 | -1.814 |
| H16 | 4.742 | -4.485 | 0.492 |
| H17 | -0.509 | 3.430 | 5.759 |
| C18 | 1.041 | -2.856 | 0.735 |
| C19 | -5.354 | 0.658 | -0.023 |
| H20 | 6.571 | -1.675 | -5.429 |
| H21 | 1.789 | 5.126 | 3.970 |
| C22 | 3.819 | -2.369 | -2.849 |
| C23 | 3.330 | -3.338 | -0.445 |
| C24 | -3.229 | -0.923 | 0.980 |
| H25 | -1.739 | 0.654 | -3.807 |
| H26 | -4.658 | 1.695 | 4.023 |

Bonds of each atom but hydrogen, with their lengths:
O1: S8 2.802
C3: H2 2.045, C5 2.624, C22 2.635
C5: C3 2.624, C14 2.633, H25 2.043
C6: S8 3.359, C19 2.835, C24 2.869, H26 2.048
S8: O1 2.802, C6 3.359, C12 3.392
N10: H4 1.904, H20 1.902, C22 2.639
C12: S8 3.392, H13 2.057, H17 2.057, H21 2.054
C14: C5 2.633, C18 2.638, C24 2.817
C18: H7 2.048, C14 2.638, C23 2.620
C19: C6 2.835, H11 2.037, H15 2.042, C24 2.832
C22: C3 2.635, N10 2.639, C23 2.638
C23: H16 2.046, C18 2.620, C22 2.638
C24: C6 2.869, H9 2.043, C14 2.817, C19 2.832

Double bond: O1=S8
Aromatic bonds: C3:C5, C3:C22, C5:C14, C14:C18, C18:C23, C22:C23

SMILES: C[S@](=O)[C@H]1C[C@H]1c1ccc(N)cc1

Atoms in the order of the SMILES: C12, S8, O1, C6, C19, C24, C14, C5, C3, C22, N10, C23, C18

---

| atom | x (bohr) | y (bohr) | z (bohr) |
| --- | --- | --- | --- |
| H1 | -0.425 | 0.582 | -6.480 |
| H2 | -1.542 | -3.594 | -4.292 |
| C3 | 1.147 | -0.829 | -3.032 |
| H4 | -4.014 | 2.798 | 4.911 |
| N5 | -0.966 | -1.306 | 4.417 |
| C6 | -0.233 | 1.342 | 4.737 |
| C7 | -2.323 | 2.401 | -3.376 |
| C8 | 0.051 | 1.278 | -4.599 |
| H9 | 0.057 | -2.415 | 5.590 |
| C10 | 3.094 | -4.731 | -0.023 |
| H11 | 3.852 | -6.238 | 1.129 |
| H12 | -0.520 | -1.887 | 2.648 |
| H13 | 1.440 | 2.782 | -4.809 |
| H14 | 0.036 | 1.717 | 6.744 |
| C15 | 1.020 | -5.173 | -1.579 |
| C16 | -2.324 | 3.053 | 3.766 |
| H17 | 1.528 | 1.817 | 3.763 |
| H18 | 5.796 | -1.983 | 1.242 |
| H19 | 4.045 | 1.463 | -1.383 |
| H20 | -1.741 | 5.023 | 3.842 |
| O21 | -0.049 | 5.087 | -0.542 |
| C22 | -1.670 | 3.463 | -0.801 |
| N23 | -2.976 | 2.479 | 1.168 |
| H24 | -4.065 | 0.958 | 0.849 |
| C25 | 3.213 | -0.404 | -1.452 |
| C26 | 4.188 | -2.342 | 0.035 |
| C27 | 0.058 | -3.234 | -3.068 |
| H28 | -3.803 | 0.972 | -3.237 |
| H29 | 0.160 | -7.024 | -1.640 |
| H30 | -3.035 | 3.950 | -4.533 |

Bonds of each atom but hydrogen, with their lengths:
C3: C8 2.845, C25 2.635, C27 2.640
N5: C6 2.766, H9 1.911, H12 1.915
C6: N5 2.766, H14 2.059, C16 2.871, H17 2.068
C7: C8 2.897, C22 2.861, H28 2.062, H30 2.060
C8: H1 2.061, C3 2.845, C7 2.897, H13 2.058
C10: H11 2.043, C15 2.630, C26 2.628
C15: C10 2.630, C27 2.627, H29 2.042
C16: H4 2.057, C6 2.871, H20 2.056, N23 2.739
O21: C22 2.309
C22: C7 2.861, O21 2.309, N23 2.559
N23: C16 2.739, C22 2.559, H24 1.898
C25: C3 2.635, H19 2.045, C26 2.630
C26: C10 2.628, H18 2.042, C25 2.630
C27: H2 2.046, C3 2.640, C15 2.627

Double bond: O21=C22
Aromatic bonds: C3:C25, C3:C27, C10:C15, C10:C26, C15:C27, C25:C26

SMILES: NCCNC(=O)CCc1ccccc1

Atoms in the order of the SMILES: N5, C6, C16, N23, C22, O21, C7, C8, C3, C25, C26, C10, C15, C27